Isomers, computed (gas phase, 298.15 K)

C9H10BrN (±0.9 kJ/mol)

isomer               ΔH relative to the lowest isomer listed (kJ/mol)
Nc1cccc(/C=C\CBr)c1  4
Nc1cccc(/C=C/CBr)c1  0

C9H16F3NO2S (±3 kJ/mol)

isomer                                       ΔH relative to the lowest isomer listed (kJ/mol)
CS(=O)(=O)[C@@H]1CCCN[C@H](C(F)(F)F)CC1      0
CC(C)(CS(N)(=O)=O)[C@H]1C[C@@H](C(F)(F)F)C1  0

C11H9ClO2 (±3 kJ/mol)

isomer                            ΔH relative to the lowest isomer listed (kJ/mol)
CC(=O)OC#CCc1ccc(Cl)cc1           109
COC(=O)C#CCc1ccc(Cl)cc1           84
O=C(O)C1=C[C@@H](c2ccc(Cl)cc2)C1  0

C6H9NO3 (±0.8 kJ/mol)

isomer               ΔH relative to the lowest isomer listed (kJ/mol)
C=C(C)CC(=O)O/N=C/O  13
C=C(C)CC(=O)O/N=C\O  0

C2H6O4S (±1.4 kJ/mol)

isomer         ΔH relative to the lowest isomer listed (kJ/mol)
CS(=O)(=O)COO  237
COCS(=O)(=O)O  0

C8H7BrN2O (±2 kJ/mol)

isomer                  ΔH relative to the lowest isomer listed (kJ/mol)
CNc1cc(Br)c2ocnc2c1     51
OCc1ccc2nc(Br)[nH]c2c1  10
COc1nc2ccc(Br)cc2[nH]1  0

C14H17NOS (±1.1 kJ/mol)

isomer                              ΔH relative to the lowest isomer listed (kJ/mol)
C#CCS[C@@H](N[C@@H]1CCOC1)c1ccccc1  0
C#CCS[C@@H](N[C@H]1CCOC1)c1ccccc1   0

C3H7NS (±0.6 kJ/mol)

isomer    ΔH relative to the lowest isomer listed (kJ/mol)
C/N=C\CS  19
C/N=C/CS  0